Calculated torsional profiles of C=C[C@@H]1C[C@@H]1C (gas phase, the rest relaxed at each angle, atoms numbered as in the SMILES, hydrogens last, ±0.1 kcal/mol)

C1-C2-C3-C4 angle (degrees): energy (kcal/mol)
- 0: 0.8
- 60: 4.3
- 120: 2.3
- 180: 1.1
- 240: 0.9
- 300: 2.0